Calculated bond lengths and angles of C(#C[C@H]1CC[C@H]2CC[C@H]2CC1)c1cccnc1 (isolated molecules, atoms numbered as in the SMILES, hydrogens last)

bond	length (Å)
C1#C2	1.210
C2-C3	1.466
C3-C4	1.537
C4-C5	1.528
C5-C6	1.518
C6-C7	1.548
C7-C8	1.544
C8-C9	1.546
C9-C10	1.517
C10-C11	1.528
C1-C12	1.428
C12:C13	1.396
C13:C14	1.386
C14:C15	1.390
C15:N16	1.336
N16:C17	1.331
C11-C3	1.539
C17:C12	1.401
C9-C6	1.557

angle	value (degrees)
C2-C1-C12	179.1
C1-C2-C3	178.8
C2-C3-C4	110.5
C2-C3-C11	110.5
C4-C3-C11	114.9
C3-C4-C5	115.8
C4-C5-C6	113.0
C5-C6-C7	114.4
C5-C6-C9	115.9
C7-C6-C9	88.5
C6-C7-C8	89.4
C7-C8-C9	89.1
C8-C9-C10	117.7
C8-C9-C6	89.0